**Computed reaction energies (isolated molecules, 298.15 K, ±3 kJ/mol)**

reaction: reaction enthalpy (kJ/mol) | Gibbs energy of reaction (kJ/mol)
CSCC(=O)c1cccs1 + nitric acid (O[N+](=O)[O-]) -> CSCC(=O)c1ccc([N+](=O)[O-])s1 + water (O): -104.8 | -98.7
CSCC(=O)c1cccs1 + hydrogen cyanide (C#N) -> CSCC(O)(C#N)c1cccs1: -26.8 | 21.5
CSCC(=O)c1cccs1 + methanol (CO) -> COC(O)(CSC)c1cccs1: -35.6 | 20.1
CSCC(=O)c1cccs1 + chlorine (ClCl) -> O=C(CSCCl)c1cccs1 + hydrogen chloride (Cl): -111.0 | -106.2
CSCC(=O)c1cccs1 + hydrogen peroxide (OO) -> CS(=O)CC(=O)c1cccs1 + water (O): -217.8 | -209.2
CSCC(=O)c1cccs1 + methylamine (CN) -> CN=C(CSC)c1cccs1 + water (O): 0.1 | 5.4
CSCC(=O)c1cccs1 + methane (C) -> CSCC=O + 2-methylthiophene (Cc1cccs1): 46.4 | 34.2
CSCC(=O)c1cccs1 + water (O) -> CSCC(O)(O)c1cccs1: -17.8 | 32.2
CSCC(N)=O + hydrogen peroxide (OO) -> CS(=O)CC(N)=O + water (O): -226.3 | -217.4
CSCC(N)=O + chlorine (ClCl) -> NC(=O)CSCCl + hydrogen chloride (Cl): -108.1 | -105.3
CSCC(N)=O + chlorine (ClCl) -> CSC(Cl)C(N)=O + hydrogen chloride (Cl): -105.6 | -102.1
CSCC(N)=O + methane (C) -> acetamide (CC(N)=O) + dimethyl sulfide (CSC): 17.5 | 5.2
CSCC(N)=O + water (O) -> CSCC(=O)O + ammonia (N): 13.1 | 13.3
CSCC(N)=O + methane (C) -> CCSC + formamide (NC=O): 40.4 | 30.1
C[Si](C)(C)C(=O)CC#N + methylamine (CN) -> CN=C(CC#N)[Si](C)(C)C + water (O): -13.4 | -8.5
C[Si](C)(C)C(=O)CC#N + chlorine (ClCl) -> C[Si](C)(CCl)C(=O)CC#N + hydrogen chloride (Cl): -108.1 | -104.2
C[Si](C)(C)C(=O)CC#N + hydrogen cyanide (C#N) -> C[Si](C)(C)C(O)(C#N)CC#N: -65.4 | -17.3
C[Si](C)(C)C(=O)CC#N + methanol (CO) -> COC(O)(CC#N)[Si](C)(C)C: -44.1 | 13.4
C[Si](C)(C)C(=O)CC#N + methane (C) -> acetonitrile (CC#N) + CC(=O)[Si](C)(C)C: 2.3 | -4.8
C[Si](C)(C)C(=O)CC#N + hydroxylamine (NO) -> C[Si](C)(C)C(CC#N)=NO + water (O): -74.4 | -66.1
C[Si](C)(C)C(=O)CC#N + chlorine (ClCl) -> C[Si](C)(C)C(=O)C(Cl)C#N + hydrogen chloride (Cl): -93.8 | -90.2
C[Si](C)(C)C(=O)CC#N + hydrogen ([H][H]) -> C[Si](C)(C)C(O)CC#N: -79.6 | -42.7
C[Si](C)(C)C(=O)CC=O + methanol (CO) -> COC(O)CC(=O)[Si](C)(C)C: -61.8 | -4.1
C[Si](C)(C)C(=O)CC=O + hydroxylamine (NO) -> C[Si](C)(C)C(CC=O)=NO + water (O): -75.1 | -67.6
C[Si](C)(C)C(=O)CC=O + methylamine (CN) -> CN=CCC(=O)[Si](C)(C)C + water (O): -24.3 | -17.9
C[Si](C)(C)C(=O)CC=O + chlorine (ClCl) -> C[Si](C)(CCl)C(=O)CC=O + hydrogen chloride (Cl): -111.1 | -106.1
C[Si](C)(C)C(=O)CC=O + hydrogen ([H][H]) -> C[Si](C)(C)C(=O)CCO: -82.8 | -44.5
C[Si](C)(C)C(=O)CC=O + water (O) -> C[Si](C)(C)C(=O)CC(O)O: -40.4 | 10.0
C[Si](C)(C)C(=O)CC=O + hydrogen peroxide (OO) -> C[Si](C)(C)C(=O)CC(=O)O + water (O): -371.3 | -364.3
C[Si](C)(C)C(=O)CC=O + water (O) -> C[Si](C)(C)C(O)(O)CC=O: -30.6 | 19.0